Tautomers, computed (isolated molecules, 298.15 K, machine-learned potential, ±2 kJ/mol)

tautomer A	tautomer B	ΔH (A to B) (kJ/mol)	ΔG (A to B) (kJ/mol)
NC1CCC(C=O)CC1	NC1CCC(=CO)CC1	34	34
NCC1CCC(C=O)CC1	NCC1CCC(=CO)CC1	33	34
O=C(O)C1CCC(C2CC2)CC1	OC(O)=C1CCC(C2CC2)CC1	115	113
O=C(O)C1CCC(CO)CC1	OCC1CCC(=C(O)O)CC1	108	106
O=C(O)C1CCC(Cc2ccccc2)CC1	OC(O)=C1CCC(Cc2ccccc2)CC1	108	106
O=CC1CCC(Cc2ccccc2)CC1	OC=C1CCC(Cc2ccccc2)CC1	33	34
O=CC1CCC(F)CC1	OC=C1CCC(F)CC1	32	32
O=CC1CCC(S)CC1	OC=C1CCC(S)CC1	34	34
O=CC1CCC(c2ccccc2)CC1	OC=C1CCC(c2ccccc2)CC1	33	34
O=[N+]([O-])C1CCC(CO)CC1	[O-][N+](O)=C1CCC(CO)CC1	51	51
O=[N+]([O-])C1CCC([N+](=O)[O-])CC1	O=[N+]([O-])C1CCC(=[N+]([O-])O)CC1	50	48
O=[N+]([O-])C1CCC([N+](=O)[O-])CC1	[O-][N+](O)=C1CCC(=[N+]([O-])O)CC1	97	96